Distorted molecules: computed positions (bohr), displacements from the relaxed shape (bohr), forces (hartree/bohr, ±0.00018) and work on the way back, half of force times distance (hartree); atoms in the order of the SMILES, hydrogens last

**N#C[C@](N)([SiH3])CF**

{"atoms": ["N", "C", "C", "N", "Si", "C", "F", "H", "H", "H", "H", "H", "H", "H"],
 "positions": [[1.531, -4.585, -2.137], [1.074, -2.619, -1.295], [0.429, -0.192, -0.091], [2.284, 0.641, 1.781], [-2.555, -1.071, 1.469], [0.193, 1.849, -2.09], [2.521, 2.218, -3.234], [2.599, -0.723, 3.08], [3.953, 1.007, 0.917], [-2.242, -2.234, 3.809], [-4.588, -1.694, -0.089], [-3.535, 1.959, 2.468], [-0.351, 3.623, -1.2], [-1.152, 1.319, -3.556]],
 "displacements": [[0.0, 0.0, 0.0], [0.0, 0.0, 0.0], [0.0, 0.0, 0.0], [0.0, 0.0, 0.0], [0.164, -0.505, -0.167], [0.0, 0.0, 0.0], [0.0, 0.0, 0.0], [0.0, 0.0, 0.0], [0.0, 0.0, 0.0], [0.0, 0.0, 0.0], [0.0, 0.0, 0.0], [0.0, 0.0, 0.0], [0.0, 0.0, 0.0], [0.0, 0.0, 0.0]],
 "forces": [[-0.0007, -0.005, -0.0008], [0.012, 0.0024, -0.007], [0.022, -0.0093, -0.0109], [-0.002, -0.0011, 0.001], [-0.0285, 0.1054, 0.0285], [-0.0052, 0.0019, -0.0004], [-0.0008, -0.0019, 0.0017], [0.0006, 0.0003, 0.0009], [-0.0006, -0.0005, -0.0007], [0.0078, -0.0254, 0.0229], [-0.0179, -0.0194, -0.0215], [0.0136, -0.0462, -0.0146], [-0.0005, -0.0015, 0.0007], [0.0003, 0.0004, 0.0002]],
 "work": [[0.0], [0.0], [0.0], [0.0], [0.0313], [0.0], [0.0], [0.0], [0.0], [0.0], [0.0], [0.0], [0.0], [0.0]]}

Sum of the work: 0.0313 hartree. Energy above the relaxed shape: 0.0375 hartree

**C#CC[SiH2]OCCC#N**

{"atoms": ["C", "C", "C", "Si", "O", "C", "C", "C", "N", "H", "H", "H", "H", "H", "H", "H", "H", "H"],
 "positions": [[4.63, -2.561, 2.289], [2.631, -2.005, 3.308], [0.389, -1.506, 4.551], [-1.364, 1.211, 2.984], [-2.226, 0.752, 0.049], [-0.447, 0.672, -1.887], [-2.099, 0.876, -4.226], [-0.258, 0.686, -6.668], [1.09, 0.683, -8.127], [6.226, -2.825, 1.211], [0.588, -1.058, 6.67], [-1.072, -3.098, 4.569], [0.335, 3.363, 3.153], [-3.781, 1.869, 4.416], [1.04, 2.234, -1.766], [0.787, -1.086, -1.906], [-3.276, -0.849, -4.332], [-3.04, 2.624, -4.418]],
 "displacements": [[0.114, -0.064, 0.084], [0.049, 0.093, -0.034], [0.173, -0.011, -0.063], [0.002, -0.069, -0.097], [-0.096, 0.066, -0.092], [-0.052, 0.02, 0.004], [-0.17, 0.056, 0.093], [0.024, -0.071, -0.133], [0.017, -0.023, 0.121], [-0.007, 0.054, -0.029], [0.023, -0.006, 0.07], [-0.013, 0.018, 0.002], [-0.043, -0.094, -0.03], [-0.027, 0.045, 0.02], [0.128, -0.011, 0.0], [0.078, 0.001, -0.041], [-0.029, -0.091, 0.078], [-0.016, 0.063, -0.083]],
 "forces": [[-0.0493, 0.016, 0.0224], [0.0677, -0.0274, -0.0282], [-0.0767, 0.005, 0.0464], [-0.0149, 0.0065, 0.0236], [0.0033, -0.0056, 0.0214], [0.0338, 0.0042, -0.0168], [0.0623, -0.0431, -0.0598], [-0.26, 0.0092, 0.2964], [0.2267, -0.0029, -0.2495], [0.0245, -0.0053, -0.0136], [0.002, -0.0019, -0.0309], [0.024, 0.0125, -0.0045], [0.0057, 0.0074, -0.0032], [0.0139, -0.0083, -0.0088], [-0.024, -0.0121, -0.0007], [-0.0225, 0.0143, 0.0011], [-0.0012, 0.0174, 0.0014], [-0.0151, 0.0141, 0.0033]],
 "work": [[0.0024], [-0.0009], [0.0081], [0.0014], [0.0013], [0.0009], [0.0093], [0.0232], [0.0131], [0.0], [0.0011], [0.0], [0.0004], [0.0005], [0.0015], [0.0009], [0.0007], [-0.0004]]}

Sum of the work: 0.0635 hartree. Energy above the relaxed shape: 0.0623 hartree

**O=C(/C=C\[C@H](O)C1CCC1)[N+](=O)[O-]**

{"atoms": ["O", "C", "C", "C", "C", "O", "C", "C", "C", "C", "N", "O", "O", "H", "H", "H", "H", "H", "H", "H", "H", "H", "H", "H"],
 "positions": [[4.23, 2.402, -0.166], [5.076, 0.331, 0.034], [3.868, -2.028, 0.768], [1.502, -2.089, 1.682], [-0.284, 0.069, 2.035], [-1.957, -0.729, 3.981], [-1.652, 0.624, -0.441], [-3.902, 2.484, -0.436], [-5.415, 0.749, -2.424], [-3.427, -1.393, -1.576], [7.964, 0.041, -0.577], [9.055, 1.95, -1.203], [8.882, -2.07, -0.378], [4.972, -3.728, 0.605], [0.728, -3.906, 2.225], [0.744, 1.764, 2.614], [-3.032, 0.665, 4.407], [-0.258, 1.23, -1.83], [-4.951, 2.408, 1.338], [-3.521, 4.448, -0.908], [-7.199, 0.498, -2.305], [-4.698, 1.408, -4.341], [-2.664, -2.656, -3.007], [-4.309, -2.497, -0.079]],
 "displacements": [[0.0, 0.0, 0.0], [0.0, 0.0, 0.0], [0.0, 0.0, 0.0], [0.0, 0.0, 0.0], [0.0, 0.0, 0.0], [0.0, 0.0, 0.0], [0.0, 0.0, 0.0], [0.0, 0.0, 0.0], [-0.245, -0.033, 0.017], [0.0, 0.0, 0.0], [0.0, 0.0, 0.0], [0.0, 0.0, 0.0], [0.0, 0.0, 0.0], [0.0, 0.0, 0.0], [0.0, 0.0, 0.0], [0.0, 0.0, 0.0], [0.0, 0.0, 0.0], [0.0, 0.0, 0.0], [0.0, 0.0, 0.0], [0.0, 0.0, 0.0], [0.0, 0.0, 0.0], [0.0, 0.0, 0.0], [0.0, 0.0, 0.0], [0.0, 0.0, 0.0]],
 "forces": [[0.0002, -0.0004, 0.0001], [-0.0001, 0.0008, -0.0003], [-0.0001, -0.0001, 0.0004], [-0.0001, -0.0003, -0.0002], [-0.002, 0.0002, -0.0001], [0.0005, -0.0004, 0.0], [-0.0132, 0.0017, -0.0108], [-0.0194, -0.0087, -0.0027], [0.1945, 0.0289, -0.0187], [-0.0214, 0.0042, 0.0009], [-0.0003, -0.0005, 0.0001], [0.0003, 0.0008, -0.0001], [0.0, -0.0003, 0.0], [0.0001, -0.0002, 0.0], [0.0, 0.0, 0.0], [0.0, -0.0001, -0.0001], [-0.0002, 0.0004, 0.0], [0.0004, 0.0001, -0.0001], [0.0024, 0.0018, 0.003], [-0.0013, -0.0004, -0.0014], [-0.1213, -0.0174, 0.0096], [-0.0205, -0.0084, 0.0197], [-0.0015, 0.001, -0.0009], [0.003, -0.0026, 0.0016]],
 "work": [[0.0], [0.0], [0.0], [0.0], [0.0], [0.0], [0.0], [0.0], [0.0245], [0.0], [0.0], [0.0], [0.0], [0.0], [0.0], [0.0], [0.0], [0.0], [0.0], [0.0], [0.0], [0.0], [0.0], [0.0]]}

Sum of the work: 0.0245 hartree. Energy above the relaxed shape: 0.0225 hartree

**OCP**

{"atoms": ["O", "C", "P", "H", "H", "H", "H", "H"],
 "positions": [[1.879, 1.619, 1.046], [1.231, -0.639, -0.476], [-2.112, -1.042, -0.936], [0.965, 1.798, 2.464], [2.068, -0.288, -2.235], [1.913, -2.223, 0.466], [-2.796, 1.454, -1.69], [-2.957, -0.755, 1.55]],
 "displacements": [[-0.001, -0.052, 0.131], [0.041, -0.123, -0.014], [0.12, -0.028, 0.059], [0.042, 0.108, 0.009], [-0.019, 0.057, 0.071], [-0.014, 0.011, 0.045], [0.018, -0.067, -0.1], [0.003, 0.02, -0.016]],
 "forces": [[0.0501, -0.018, -0.0826], [-0.0189, 0.0616, 0.0426], [-0.024, -0.0041, -0.0166], [-0.047, -0.0025, 0.0602], [0.0159, -0.0011, -0.0231], [0.0172, -0.0317, 0.01], [0.0051, -0.0054, 0.0028], [0.0016, 0.0011, 0.0066]],
 "work": [[0.005], [0.0045], [0.0019], [0.0009], [0.001], [0.0001], [-0.0001], [0.0]]}

Sum of the work: 0.0132 hartree. Energy above the relaxed shape: 0.0133 hartree